Computed bonds broken and formed (gas phase, 298.15 K, bond dissociation enthalpies in kJ/mol, machine-learned potential, ±2 kJ/mol):

N#Cc1cccc(CO)n1 + F (hydrogen fluoride) → N#Cc1cccc(F)n1 + CO (methanol); broken C-C in N#Cc1cccc(CO)n1 410.7, F-H in F (hydrogen fluoride) 570.3; formed C-F in N#Cc1cccc(F)n1 527.4, C-H in CO (methanol) 401.6; ΔH 981.0 - 929.0 = 52.0 kJ/mol

N#Cc1cccc(Cl)n1 + ClCl (chlorine) → Cl (hydrogen chloride) + N#Cc1nc(Cl)ccc1Cl; broken H-C in N#Cc1cccc(Cl)n1 483.9, Cl-Cl in ClCl (chlorine) 242.0; formed H-Cl in Cl (hydrogen chloride) 431.1, C-Cl in N#Cc1nc(Cl)ccc1Cl 403.1; ΔH 725.9 - 834.2 = -108.3 kJ/mol

N#Cc1cccc(S)n1 + [H][H] (hydrogen) → C#N (hydrogen cyanide) + Sc1ccccn1 (2-mercaptopyridine); broken C-C in N#Cc1cccc(S)n1 528.3, H-H in [H][H] (hydrogen) 435.4; formed C-H in C#N (hydrogen cyanide) 528.3, C-H in Sc1ccccn1 (2-mercaptopyridine) 451.4; ΔH 963.7 - 979.7 = -16.0 kJ/mol